# Enthalpies of homolysis (calculated, gas phase, 298.15 K, some bonds left out, from a machine-learned potential, ±2 kJ/mol)

## C=CC=CC(=O)SC

bond: radicals formed; enthalpy of homolysis (kJ/mol)
- C-C: [CH]=C + [CH]=CC(=O)SC; 493
- C-H: C=CC=[C]C(=O)SC + [H]; 471
- C-H: [CH]=CC=CC(=O)SC + [H]; 469
- C-H: C=C[C]=CC(=O)SC + [H]; 429
- C-H: C=[C]C=CC(=O)SC + [H]; 410
- C-C: [CH]=CC=C + CS[C]=O; 405
- C-H: [CH2]SC(=O)C=CC=C + [H]; 397
- C-S: C=CC=CC(=O)[S] + [CH3]; 325
- C-S: C=CC=C[C]=O + C[S]; 313

## OCNc1cccc(F)c1

- C-F: OCNc1c[c]ccc1 + [F]; 530
- C-H: OCNc1cc[c]c(F)c1 + [H]; 487
- C-H: OCNc1[c]c(F)ccc1 + [H]; 480
- C-H: OCNc1c[c]cc(F)c1 + [H]; 472
- C-H: OCNc1[c]ccc(F)c1 + [H]; 472
- O-H: [O]CNc1cccc(F)c1 + [H]; 446
- C-N: [NH]CO + Fc1c[c]ccc1; 425
- C-H: O[CH]Nc1cccc(F)c1 + [H]; 394
- N-H: OC[N]c1cccc(F)c1 + [H]; 378
- C-O: [OH] + [CH2]Nc1cccc(F)c1; 376
- C-N: [CH2]O + [NH]c1cccc(F)c1; 316

## O=C(Nc1cccnc1)c1scc2ccccc12

- C-H: O=C(Nc1cccnc1)c1s[c]c2ccccc12 + [H]; 495
- C-H: O=C(Nc1cccnc1)c1scc2[c]cccc12 + [H]; 475
- C-H: O=C(Nc1c[c]cnc1)c1scc2ccccc12 + [H]; 473
- C-H: O=C(Nc1[c]ccnc1)c1scc2ccccc12 + [H]; 472
- C-H: O=C(Nc1cccnc1)c1scc2c[c]ccc12 + [H]; 472
- C-H: O=C(Nc1cccnc1)c1scc2cc[c]cc12 + [H]; 471
- C-H: O=C(Nc1cccnc1)c1scc2ccc[c]c12 + [H]; 462
- C-H: O=C(Nc1cc[c]nc1)c1scc2ccccc12 + [H]; 454
- C-C: O=[C]Nc1cccnc1 + [c]1scc2ccccc12; 451
- C-H: O=C(Nc1[c]nccc1)c1scc2ccccc12 + [H]; 443
- N-H: O=C([N]c1cccnc1)c1scc2ccccc12 + [H]; 395
- C-N: O=[C]c1scc2ccccc12 + [NH]c1cccnc1; 341

## CC(C)c1ccc2cc[nH]c2c1

- C-H: CC(C)c1ccc2[c]c[nH]c2c1 + [H]; 501
- C-H: CC(C)c1ccc2c[c][nH]c2c1 + [H]; 498
- C-H: CC(C)c1[c]c2[nH]ccc2cc1 + [H]; 473
- C-H: CC(C)c1c[c]c2cc[nH]c2c1 + [H]; 472
- C-H: CC(C)c1[c]cc2cc[nH]c2c1 + [H]; 470
- C-H: [CH2]C(C)c1ccc2cc[nH]c2c1 + [H]; 425
- C-C: C[CH]C + [c]1ccc2cc[nH]c2c1; 421
- N-H: CC(C)c1ccc2c(c1)[N]C=C2 + [H]; 382
- C-H: C[C](C)c1ccc2cc[nH]c2c1 + [H]; 361
- C-C: [CH3] + C[CH]c1ccc2cc[nH]c2c1; 316

## CN(C)c1cc(Br)[nH]n1

- C-H: CN(C)c1[c]c(Br)[nH]n1 + [H]; 506
- C-N: C[N]C + Brc1c[c]n[nH]1; 426
- C-H: [CH2]N(C)c1cc(Br)[nH]n1 + [H]; 383
- N-H: CN(C)C1=N[N]C(Br)=C1 + [H]; 366
- C-Br: CN(C)c1c[c][nH]n1 + [Br]; 359
- C-N: [CH3] + C[N]c1cc(Br)[nH]n1; 301

## COC(C)(O)c1ccc(F)cc1

- C-F: COC(C)(O)c1cc[c]cc1 + [F]; 530
- C-H: COC(C)(O)c1c[c]c(F)cc1 + [H]; 481
- C-H: COC(C)(O)c1[c]cc(F)cc1 + [H]; 474
- O-H: COC(C)([O])c1ccc(F)cc1 + [H]; 448
- C-H: [CH2]C(O)(OC)c1ccc(F)cc1 + [H]; 432
- C-C: CO[C](C)O + Fc1cc[c]cc1; 424
- C-H: [CH2]OC(C)(O)c1ccc(F)cc1 + [H]; 408
- C-O: CO[C](C)c1ccc(F)cc1 + [OH]; 381
- C-O: [CH3] + CC([O])(O)c1ccc(F)cc1; 354
- C-C: CO[C](O)c1ccc(F)cc1 + [CH3]; 339
- C-O: C[O] + C[C](O)c1ccc(F)cc1; 334

## COC(C)(OC)C(F)(F)F

- C-F: COC(C)(OC)[C](F)F + [F]; 526
- C-H: [CH2]C(OC)(OC)C(F)(F)F + [H]; 434
- C-H: [CH2]OC(C)(OC)C(F)(F)F + [H]; 409
- C-C: CO[C](C)OC + F[C](F)F; 388
- C-C: CO[C](OC)C(F)(F)F + [CH3]; 375
- C-O: C[O] + CO[C](C)C(F)(F)F; 366
- C-O: [CH3] + COC(C)([O])C(F)(F)F; 357

## CSc1nccc(N(C)C)n1

- C-H: CSc1nc[c]c(N(C)C)n1 + [H]; 473
- C-H: CSc1n[c]cc(N(C)C)n1 + [H]; 448
- C-N: CSc1n[c]ccn1 + C[N]C; 416
- C-H: [CH2]Sc1nccc(N(C)C)n1 + [H]; 397
- C-H: [CH2]N(C)c1ccnc(SC)n1 + [H]; 382
- C-S: C[S] + CN(C)c1ccn[c]n1; 360
- C-N: C[N]c1ccnc(SC)n1 + [CH3]; 330
- C-S: [CH3] + CN(C)c1ccnc([S])n1; 321